Computed deprotonation enthalpies (gas phase, 298.15 K, machine-learned potential, ±2 kJ/mol):

**O=C(O)c1ccc(CO)cc1**

ion formed,atom,deprotonation enthalpy (kJ/mol)
O=C([O-])c1ccc(CO)cc1,O,1413
O=C(O)c1ccc(C[O-])cc1,O,1517

**O=S(=O)(CC1CC1)NCc1ccccc1**

ion formed,atom,deprotonation enthalpy (kJ/mol)
O=S(=O)(CC1CC1)[N-]Cc1ccccc1,N,1441
O=S(=O)([CH-]C1CC1)NCc1ccccc1,C,1526

**Cc1ccc(C2CCC2C#N)cc1**

ion formed,atom,deprotonation enthalpy (kJ/mol)
Cc1ccc(C2CC[C-]2C#N)cc1,C,1553

**CC(=O)NCP(C)C**

ion formed,atom,deprotonation enthalpy (kJ/mol)
CC(=O)[N-]CP(C)C,N,1481
[CH2-]C(=O)NCP(C)C,C,1567